# Computed bond lengths and angles of C[C@@](C#N)(c1nc([C@@H](N)C=O)n(C(F)(F)F)n1)C(F)(F)F (isolated molecules, atoms numbered as in the SMILES, hydrogens last)

bond	length (Å)
C1-C2	1.533
C2-C3	1.471
C3#N4	1.155
C2-C5	1.506
C5:N6	1.361
N6:C7	1.313
C7-C8	1.504
C8-N9	1.445
C8-C10	1.530
C10=O11	1.203
C7:N12	1.362
N12-C13	1.432
C13-F14	1.316
C13-F15	1.321
C13-F16	1.326
N12:N17	1.356
C2-C18	1.540
C18-F19	1.331
C18-F20	1.328
C18-F21	1.332
N17:C5	1.313
C1-H22	1.086
C1-H23	1.086
C1-H24	1.086
C8-H25	1.091
N9-H26	1.013
N9-H27	1.010
C10-H28	1.101

angle	value (degrees)
C1-C2-C3	109.8
C1-C2-C5	111.4
C1-C2-C18	109.4
C3-C2-C5	109.1
C3-C2-C18	107.9
C5-C2-C18	109.1
C2-C3-N4	177.6
C2-C5-N6	123.2
C2-C5-N17	121.7
N6-C5-N17	115.2
C5-N6-C7	103.7
N6-C7-C8	123.0
N6-C7-N12	108.8
C8-C7-N12	128.1